Distorted molecules: computed positions (Å) and forces (eV/Å, ±0.009); atoms in the order of the SMILES, hydrogens last

# C#CCC[C@](O)(C#N)c1ccco1

Energy above the relaxed shape: 7.394 eV

atom x y z Fx Fy Fz
C1 1.105 2.958 -2.310 -4.965 -2.237 6.778
C2 0.325 2.679 -1.335 9.001 3.585 -13.778
C3 -0.296 2.530 -0.261 -6.965 -1.506 12.152
C4 0.243 1.334 0.586 -9.774 -3.505 -2.401
C5 -0.124 -0.134 -0.486 -2.395 2.120 4.961
O6 0.713 -0.280 -1.458 3.047 2.194 -3.182
C7 -1.471 0.038 -0.945 -12.488 0.877 -4.378
N8 -2.731 0.110 -1.403 10.728 -0.467 3.922
C9 -0.085 -1.267 0.393 -0.962 -0.170 1.995
C10 0.868 -2.142 0.385 3.520 -5.437 -1.654
C11 0.529 -3.088 1.467 5.165 -5.575 -1.613
C12 -0.444 -2.674 2.149 -7.027 4.771 3.065
O13 -0.914 -1.508 1.440 -0.822 1.257 0.884
H14 1.514 3.264 -3.163 1.537 0.829 -2.878
H15 -0.077 3.313 0.573 -0.928 -0.230 -1.832
H16 -1.591 2.356 -0.406 3.784 0.632 0.555
H17 1.152 1.124 0.885 4.717 -0.162 1.335
H18 -0.642 0.993 1.332 2.496 1.312 -0.972
H19 0.793 0.704 -1.628 1.024 -1.457 -1.402
H20 1.594 -2.438 -0.480 -1.385 1.105 2.014
H21 0.822 -4.208 1.710 0.444 2.663 -0.852
H22 -1.149 -2.747 3.126 2.247 -0.597 -2.716

# C[S@](=O)/C=C/C=C\C=C\B(O)O

Energy above the relaxed shape: 3.676 eV

atom x y z Fx Fy Fz
C1 -2.306 -0.794 3.878 0.958 0.027 4.010
S2 -1.208 -1.801 2.962 -5.321 -7.632 1.574
O3 -0.707 -2.912 3.915 -0.225 2.244 -1.278
C4 -0.124 -0.768 2.556 7.424 5.780 0.147
C5 0.256 -0.392 1.303 0.154 0.317 0.421
C6 1.318 0.587 0.992 -8.755 -5.957 -15.953
C7 1.568 1.017 -0.422 -1.271 -1.353 4.342
C8 0.846 0.545 -1.615 -0.760 0.041 0.530
C9 1.148 1.078 -2.849 1.026 -0.114 2.637
B10 0.425 0.573 -4.084 -2.619 -1.553 1.014
O11 0.758 1.064 -5.262 0.185 0.524 -2.869
O12 -0.685 -0.342 -3.900 1.551 1.210 -1.972
H13 -2.727 -0.060 3.318 -1.094 2.039 -2.114
H14 -3.115 -1.268 4.440 0.255 -0.858 -0.666
H15 -1.778 -0.261 4.719 0.069 -0.474 -0.839
H16 0.551 -0.381 3.402 -1.007 -0.402 -0.955
H17 -0.333 -0.829 0.526 -0.105 -0.070 -0.705
H18 1.766 0.916 1.647 8.199 6.104 11.536
H19 2.293 1.832 -0.487 -0.082 -0.383 -0.403
H20 -0.042 -0.185 -1.458 1.817 1.226 -0.494
H21 1.996 1.812 -2.767 -0.965 -0.737 -0.772
H22 0.280 0.836 -6.091 0.531 0.117 1.318
H23 -0.987 -0.512 -4.828 0.034 -0.097 1.488